Vibrations, calculated (isolated molecules, harmonic)

**C#CC/C=C/C=C/C=C\C(=O)O, C10H10O2**

Harmonic vibrations (cm^-1): 25, 44, 59, 77, 101, 154, 192, 230, 280, 293, 300, 327, 414, 441, 486, 557, 581, 610, 646, 657, 722, 745, 810, 838, 895, 901, 933, 954, 968, 1001, 1039, 1084, 1123, 1158, 1179, 1211, 1243, 1275, 1310, 1324, 1329, 1336, 1365, 1466, 1473, 1629, 1670, 1697, 1786, 2177, 3036, 3087, 3139, 3150, 3151, 3158, 3212, 3212, 3464, 3778
Zero-point energy: 452 kJ/mol
Entropy at 298.15 K (vibrations below 60 cm^-1 counted as 60): 472.7 J/(mol K)
Rotational constants (GHz): 3.436, 0.235, 0.229

**C#CC/C=C/C=C\C=C/C(=O)O, C10H10O2**

Harmonic vibrations (cm^-1): 35, 40, 56, 65, 124, 166, 182, 195, 277, 318, 321, 325, 397, 445, 522, 612, 622, 647, 653, 662, 711, 766, 786, 839, 859, 881, 891, 964, 979, 1008, 1032, 1040, 1053, 1148, 1175, 1238, 1239, 1273, 1292, 1331, 1348, 1364, 1410, 1470, 1488, 1615, 1668, 1696, 1788, 2179, 3030, 3060, 3152, 3155, 3170, 3189, 3211, 3227, 3462, 3775
Zero-point energy: 452 kJ/mol
Entropy at 298.15 K (vibrations below 60 cm^-1 counted as 60): 471.6 J/(mol K)
Rotational constants (GHz): 2.399, 0.301, 0.268

**C#CC/C=C/C=C\C=C\C(=O)O, C10H10O2**

Harmonic vibrations (cm^-1): 40, 42, 43, 105, 124, 164, 189, 192, 233, 280, 322, 327, 404, 449, 476, 602, 645, 651, 658, 661, 667, 725, 777, 837, 888, 890, 959, 965, 970, 1007, 1026, 1049, 1055, 1143, 1189, 1238, 1243, 1272, 1290, 1315, 1350, 1368, 1383, 1457, 1470, 1624, 1679, 1697, 1793, 2180, 3030, 3060, 3151, 3152, 3173, 3178, 3193, 3200, 3462, 3778
Zero-point energy: 452 kJ/mol
Entropy at 298.15 K (vibrations below 60 cm^-1 counted as 60): 470.9 J/(mol K)
Rotational constants (GHz): 1.587, 0.351, 0.288

**C#CC/C=C/C=C/C=C\C(C)(C)C, C13H18**

Harmonic vibrations (cm^-1): 33, 42, 44, 96, 112, 149, 176, 207, 228, 237, 255, 274, 282, 293, 320, 335, 375, 386, 395, 446, 473, 545, 644, 645, 656, 704, 745, 766, 787, 884, 886, 918, 948, 950, 956, 962, 963, 992, 1027, 1046, 1055, 1056, 1116, 1176, 1215, 1238, 1247, 1255, 1262, 1306, 1324, 1331, 1337, 1370, 1400, 1401, 1425, 1451, 1472, 1486, 1491, 1491, 1509, 1510, 1523, 1628, 1680, 1700, 2180, 3025, 3029, 3030, 3034, 3058, 3101, 3103, 3105, 3109, 3126, 3128, 3129, 3138, 3150, 3151, 3160, 3187, 3464
Zero-point energy: 706 kJ/mol
Entropy at 298.15 K (vibrations below 60 cm^-1 counted as 60): 514.0 J/(mol K)
Rotational constants (GHz): 1.696, 0.253, 0.232

**C#CC/C=C/C=C\C=C/C(C)(C)C, C13H18**

Harmonic vibrations (cm^-1): 25, 39, 54, 88, 112, 169, 170, 193, 212, 239, 249, 271, 281, 296, 323, 366, 380, 392, 405, 411, 562, 563, 644, 651, 659, 718, 736, 763, 788, 839, 888, 913, 949, 949, 961, 963, 968, 996, 1016, 1033, 1052, 1056, 1063, 1153, 1227, 1238, 1247, 1259, 1267, 1291, 1319, 1343, 1361, 1398, 1402, 1406, 1434, 1471, 1475, 1486, 1491, 1492, 1510, 1511, 1525, 1612, 1675, 1697, 2179, 3025, 3029, 3031, 3034, 3058, 3101, 3103, 3105, 3109, 3128, 3129, 3134, 3149, 3151, 3169, 3188, 3205, 3463
Zero-point energy: 707 kJ/mol
Entropy at 298.15 K (vibrations below 60 cm^-1 counted as 60): 513.3 J/(mol K)
Rotational constants (GHz): 1.815, 0.261, 0.240

**C#CC/C=C/C=C\C=C\C(C)(C)C, C13H18**

Harmonic vibrations (cm^-1): 26, 37, 42, 101, 106, 153, 177, 189, 215, 237, 257, 282, 307, 315, 323, 341, 352, 392, 408, 429, 517, 530, 644, 647, 654, 660, 750, 783, 828, 871, 888, 946, 949, 960, 962, 963, 964, 999, 1016, 1034, 1050, 1051, 1067, 1166, 1220, 1237, 1243, 1256, 1286, 1307, 1316, 1331, 1352, 1367, 1396, 1401, 1426, 1451, 1472, 1486, 1491, 1494, 1509, 1510, 1525, 1628, 1693, 1701, 2179, 3024, 3025, 3028, 3031, 3058, 3099, 3102, 3107, 3108, 3110, 3110, 3112, 3145, 3149, 3165, 3174, 3190, 3462
Zero-point energy: 706 kJ/mol
Entropy at 298.15 K (vibrations below 60 cm^-1 counted as 60): 513.4 J/(mol K)
Rotational constants (GHz): 1.315, 0.296, 0.255